# Tautomeric equilibria, computed (gas phase, 298.15 K, ±0.7 kcal/mol)

tautomer A	tautomer B	ΔH (A to B) (kcal/mol)	ΔG (A to B) (kcal/mol)
OC(O)=C(N=c1cc[nH]cc1)c1ccco1	O=C(O)C(Nc1ccncc1)c1ccco1	-26.2	-27.0
OC(O)=C(Nc1ccncc1)c1ccco1	O=C(O)C(Nc1ccncc1)c1ccco1	-13.4	-14.2
OC(O)C(=Nc1ccncc1)c1ccco1	O=C(O)C(Nc1ccncc1)c1ccco1	-18.6	-18.7
O=C(O)C(N=c1cc[nH]cc1)c1ccco1	O=C(O)C(Nc1ccncc1)c1ccco1	-11.1	-11.3